Acidities, calculated (gas phase, 298.15 K, from a machine-learned potential, ±0.02 eV)

CC(=O)NC(N)C(=O)NCBr

ion formed,atom,deprotonation enthalpy (eV)
CC(=O)NC(N)C(=O)[N-]CBr,N,14.751
CC(=O)[N-]C(N)C(=O)NCBr,N,14.764
[CH2-]C(=O)NC(N)C(=O)NCBr,C,15.532
CC(=O)NC([NH-])C(=O)NCBr,N,15.961

CC(=O)NC(N)C(=O)NCC#N

ion formed,atom,deprotonation enthalpy (eV)
CC(=O)[N-]C(N)C(=O)NCC#N,N,14.711
CC(=O)NC(N)C(=O)[N-]CC#N,N,14.724
CC(=O)NC(N)C(=O)N[CH-]C#N,C,15.510
[CH2-]C(=O)NC(N)C(=O)NCC#N,C,15.515
CC(=O)N[C-](N)C(=O)NCC#N,C,15.541

CC(=O)NC(N)C(=O)NCC(=O)O

ion formed,atom,deprotonation enthalpy (eV)
CC(=O)NC(N)C(=O)NCC(=O)[O-],O,14.286
CC(=O)NC(N)C(=O)[N-]CC(=O)O,N,14.354
CC(=O)[N-]C(N)C(=O)NCC(=O)O,N,14.596
CC(=O)NC(N)C(=O)N[CH-]C(=O)O,C,15.251
CC(=O)N[C-](N)C(=O)NCC(=O)O,C,15.254
[CH2-]C(=O)NC(N)C(=O)NCC(=O)O,C,15.418